## Car of single atoms of F and Li, Li13F13, computed

Start (Å):
F -6.22 0.03 0.16
Li -4.31 0.07 -0.02
F -2.52 0.12 -0.16
Li -0.67 0.01 -0.01
F 1.17 -0.01 -0.16
Li 2.90 0.09 0.03
F 4.73 0.07 0.02
Li 6.16 0.37 -0.05
F 6.07 2.10 0.02
Li 4.70 2.53 -0.09
F 2.98 2.56 0.09
Li 2.22 4.41 0.08
F 0.72 4.91 -0.02
Li -1.18 4.89 0.02
F -2.73 4.46 0.08
Li -3.53 2.80 -0.09
F -5.01 2.45 0.03
Li -6.14 1.94 0.07
F -1.96 -1.87 0.09
Li -5.45 -1.93 -0.09
F -4.63 -3.29 -0.00
Li -2.96 -3.40 -0.00
F 5.42 -1.80 0.08
Li 2.04 -1.86 0.01
F 2.79 -3.33 0.05
Li 4.60 -3.27 -0.02

Relaxed: Li13F13
Energy released: 284 kcal/mol, ±2%

## Fish of single atoms of Be, Be15

Start (Å):
Be 4.23 -0.05 0.02
Be 2.87 0.64 0.02
Be 1.56 1.46 0.10
Be 0.25 2.10 0.08
Be -0.78 1.41 -0.10
Be -2.13 0.24 0.01
Be -3.24 -0.59 -0.02
Be -4.26 -1.41 -0.05
Be -4.27 -0.04 0.01
Be -4.24 1.44 0.02
Be -3.21 0.67 0.02
Be -0.92 -1.27 -0.02
Be 0.28 -1.94 -0.03
Be 1.47 -1.30 -0.11
Be 2.93 -0.74 -0.05

Relaxed: Be15
Energy released: 1564 kcal/mol, ±2%

Relaxed positions (Å):
Be (2.41, 0.75, 0.62); Be (1.17, 0.83, 2.17); Be (-0.84, 1.14, 1.58); Be (0.43, 1.41, 0.03); Be (-0.38, 0.26, -1.51); Be (-2.12, -0.26, 0.82); Be (-2.01, -0.95, -2.14); Be (-2.86, -1.64, -0.49); Be (-3.35, 0.34, -0.78); Be (-1.68, 1.59, -0.28); Be (-2.19, 1.09, -2.19); Be (-0.80, -1.60, -0.54); Be (1.04, -0.62, -0.34); Be (-0.22, -0.83, 1.37); Be (1.91, -0.92, 1.58)

## Fish of single atoms of Br and K, K7Br7

Start (Å):
K 6.70 1.60 0.03
Br 3.54 3.09 -0.00
K 0.51 4.50 -0.02
Br -2.17 3.05 0.06
K -4.71 0.74 0.01
Br -7.19 -1.51 -0.03
K -9.72 -3.34 -0.05
Br -9.68 -0.05 0.07
K -9.70 3.33 -0.05
Br -7.19 1.47 0.03
K -2.18 -2.91 0.03
Br 0.58 -4.57 -0.00
K 3.55 -3.02 -0.07
Br 6.58 -1.49 -0.02

Relaxed: K7Br7
Energy released: 7.0 eV, ±2%

Heated to 2200 K, 1.5 ps at each temperature: K4Br4 and K3Br3

## Ladder of single atoms of C and N, C9N8

Start (Å):
C (0.07, -0.00, -0.01); C (-0.04, 1.43, -0.07); C (-0.07, 2.73, 0.02); C (-0.02, 4.18, -0.01); C (-0.02, 5.63, 0.08); C (0.05, 7.14, 0.12); C (0.09, 8.58, -0.07); N (2.99, -0.04, 0.12); N (2.89, 1.53, -0.04); N (3.00, 2.95, 0.05); N (3.04, 4.36, 0.07); N (3.03, 5.66, -0.00); N (2.80, 7.16, -0.05); N (3.04, 8.41, -0.03); C (1.57, 1.56, 0.01); N (1.52, 4.48, -0.02); C (1.53, 7.07, -0.03)

Relaxed: C9N3, N3 and N2
Energy released: 3011 kJ/mol, ±2%

Relaxed positions (Å):
C -2.34 -0.51 0.12
C -0.93 1.64 -0.12
C -0.23 2.68 -0.23
C 0.51 3.76 -0.34
C 0.90 5.09 -0.22
C 0.77 6.45 0.14
C 0.01 7.48 0.68
N 2.96 0.48 0.55
N 2.87 1.10 -0.36
N 5.08 3.77 0.20
N 4.61 4.85 0.22
N 4.13 5.92 0.25
N 2.38 8.46 -0.01
N 3.27 9.15 -0.18
C -1.65 0.56 -0.00
N 1.76 4.27 -0.76
C 1.38 7.68 0.18

Heated to 2200 K, 1.5 ps at each temperature: C9N4 and 2 N2

## Snake of single atoms of C, H, N and O, C3H3N3O3

Start (Å):
C (0.02, 0.05, -0.06); N (0.42, 0.93, 0.01); O (1.46, 1.45, 0.01); H (2.25, 0.80, -0.08); C (2.94, -0.13, 0.08); N (3.40, -1.14, 0.03); O (4.34, -1.32, -0.07); H (4.99, -0.66, -0.01); C (5.59, 0.36, -0.03); N (6.20, 1.17, 0.04); O (7.11, 1.35, -0.19); H (7.71, 0.48, -0.02)

Relaxed: 3 CHNO
Energy released: 2712 kJ/mol, ±2%

## Spiral of single atoms of H, H28

Start (Å):
H (-1.02, -0.02, -0.19); H (-0.78, -0.93, -0.07); H (0.09, -1.49, -0.09); H (1.01, -1.35, -0.01); H (1.64, -0.60, 0.02); H (1.96, 0.40, -0.05); H (1.63, 1.38, -0.01); H (0.99, 2.10, 0.07); H (0.03, 2.41, 0.04); H (-1.03, 2.40, -0.00); H (-1.79, 1.92, 0.03); H (-2.58, 1.22, 0.09); H (-2.83, 0.18, -0.03); H (-2.91, -0.76, -0.05); H (-2.61, -1.64, 0.00); H (-1.94, -2.58, 0.03); H (-1.11, -3.09, 0.07); H (-0.24, -3.39, 0.04); H (0.69, -3.41, -0.01); H (1.80, -3.17, 0.02); H (2.68, -2.54, -0.04); H (3.34, -1.84, 0.08); H (3.73, -0.87, 0.07); H (3.90, 0.24, 0.16); H (3.80, 1.10, 0.01); H (3.45, 2.05, -0.07); H (2.86, 2.94, 0.10); H (2.18, 3.64, 0.03)

Relaxed: 13 H2 and 2 H
Energy released: 316 kcal/mol, ±2%

Relaxed positions (Å):
H (-1.73, 0.89, -0.85); H (-1.72, 0.16, -0.77); H (0.75, -2.94, -0.60); H (1.48, -2.96, -0.48); H (3.29, -0.10, -0.40); H (3.21, 0.60, -0.18); H (2.47, 3.56, -0.06); H (1.78, 3.85, -0.09); H (-0.60, 5.31, 0.03); H (-3.37, 4.32, 0.13); H (-4.06, 4.05, 0.14); H (-6.26, 1.90, 0.17); H (-6.37, 1.19, 0.35); H (-6.32, -1.96, 0.24); H (-5.90, -2.56, 0.12); H (-3.45, -4.90, 0.26); H (-2.91, -5.41, 0.21); H (0.06, -6.62, 0.15); H (0.73, -6.95, 0.19); H (3.64, -6.01, 0.00); H (4.11, -5.50, 0.25); H (6.13, -3.51, 0.48); H (6.00, -2.79, 0.54); H (6.59, 0.14, 0.25); H (6.02, 2.77, -0.10); H (5.71, 3.44, -0.17); H (4.00, 6.84, 0.17); H (3.67, 7.50, 0.24)